## Enthalpies of isomers, computed (gas phase, 298.15 K)

### C6H10N2O3 (±0.009 eV)

| isomer | ΔH relative to the lowest isomer listed (eV) |
| --- | --- |
| CC(=O)N[C@@H]1CC[C@@H]1[N+](=O)[O-] | 0.026 |
| CC(=O)N[C@@H]1CC[C@H]1[N+](=O)[O-] | 0.000 |

### C15H14ClNO (±0.012 eV)

| isomer | ΔH relative to the lowest isomer listed (eV) |
| --- | --- |
| C/N=C(\COc1ccccc1)c1ccc(Cl)cc1 | 0.052 |
| C/N=C(/COc1ccccc1)c1ccc(Cl)cc1 | 0.000 |

### C12H15N3 (±0.03 eV)

| isomer | ΔH relative to the lowest isomer listed (eV) |
| --- | --- |
| CN(C)c1ccc2nc(C3CC3)[nH]c2c1 | 0.812 |
| CN(C)c1ccc2ccc(CN)nc2c1 | 0.187 |
| CN(C)c1ccc2ccc(CN)cc2n1 | 0.000 |

### C11H16O2Si (±0.01 eV)

| isomer | ΔH relative to the lowest isomer listed (eV) |
| --- | --- |
| C[Si](C)(C)[C@@H]1O[C@H]1Oc1ccccc1 | 0.022 |
| C[Si](C)(C)[C@@H]1O[C@@H]1Oc1ccccc1 | 0.000 |

### C6H11F (±0.007 eV)

| isomer | ΔH relative to the lowest isomer listed (eV) |
| --- | --- |
| C[C@@H]1CC[C@H](F)C1 | 0.013 |
| C[C@@H]1CC[C@@H](F)C1 | 0.000 |

### C14H23FN2O5S2 (±0.015 eV)

| isomer | ΔH relative to the lowest isomer listed (eV) |
| --- | --- |
| CC(C)(OC(=O)C#C[C@@H]1CS[C@@H]([C@@H](N)NO)C1)[C@@H](CF)S(C)(=O)=O | 0.140 |
| CC(C)(OC(=O)C#C[C@@H]1CS[C@@H]([C@H](N)NO)C1)[C@H](CF)S(C)(=O)=O | 0.105 |
| CC(C)(OC(=O)C#C[C@@H]1CS[C@@H]([C@H](N)NO)C1)[C@@H](CF)S(C)(=O)=O | 0.043 |
| CC(C)(OC(=O)C#C[C@@H]1CS[C@H]([C@@H](N)NO)C1)[C@@H](CF)S(C)(=O)=O | 0.000 |

### C14H23N3 (±0.012 eV)

| isomer | ΔH relative to the lowest isomer listed (eV) |
| --- | --- |
| c1n[nH]cc1NC[C@@H]1CC[C@@H]2CCCC[C@@H]2C1 | 0.365 |
| c1n[nH]cc1NC[C@@H]1CC[C@H]2CCCC[C@H]2C1 | 0.119 |
| c1n[nH]cc1NC[C@@H]1CC[C@@H]2CCCC[C@H]2C1 | 0.113 |
| c1n[nH]cc1NC[C@@H]1CC[C@H]2CCCC[C@@H]2C1 | 0.000 |

### C10H14O3 (±0.02 eV)

| isomer | ΔH relative to the lowest isomer listed (eV) |
| --- | --- |
| O=C(CC1CCC1)C(=O)C[C@@H]1CO1 | 2.725 |
| C=CC/C=C/O[C@@H](C=C)C(=O)OC | 2.564 |
| O=C1OC[C@@H](C2CCC2)[C@@H]1[C@@H]1CO1 | 2.097 |
| CC(=O)[C@@H]1CCC=C[C@H]1CC(=O)O | 0.000 |